## Reaction energies, calculated (isolated molecules, 298.15 K, from a machine-learned potential, ±1 kcal/mol)

reaction: ΔH (kcal/mol), Gibbs energy of reaction (kcal/mol), log10 K
CS(=O)(=O)c1cc(-c2ccccc2)cc(S)n1 + O[N+](=O)[O-] = CS(=O)(=O)c1cc(-c2ccc([N+](=O)[O-])cc2)cc(S)n1 + O: -29.1, -27.5, 20.2
CS(=O)(=O)c1cc(-c2ccccc2)cc(S)n1 + O[N+](=O)[O-] = CS(=O)(=O)c1cc(-c2ccccc2)c([N+](=O)[O-])c(S)n1 + O: -21.0, -19.4, 14.2
CS(=O)(=O)c1cc(-c2ccccc2)cc(S)n1 + ClCl = O=S(=O)(CCl)c1cc(-c2ccccc2)cc(S)n1 + Cl: -23.2, -22.3, 16.4
CS(=O)(=O)c1cc(-c2ccccc2)cc(S)n1 + ClCl = CS(=O)(=O)c1cc(-c2ccccc2Cl)cc(S)n1 + Cl: -27.3, -26.5, 19.4